Computed isomers of C8H19N3O4S2 (isolated molecules, 298.15 K, ±0.3 kcal/mol)

isomer	ΔH relative to the lowest isomer listed (kcal/mol)
CCN1C[C@H](S(C)(=O)=O)NCC[C@@H]1S(N)(=O)=O	0.0
CCN1C[C@H](S(C)(=O)=O)NCC[C@H]1S(N)(=O)=O	1.2